# Computed geometry and vibrations (gas phase, Å, at the energy minimum)

## c1ccc2cc(S[C@H]3[C@@H]4CCCC[C@H]4[C@@H]4CCC[C@H]43)ccc2c1, C22H26S

49
c1ccc2cc(S[C@H]3[C@@H]4CCCC[C@H]4[C@@H]4CCC[C@H]43)ccc2c1 C22H26S
H 3.8212 -2.5382 -2.7283
H -6.6857 3.7028 0.3453
H 1.9139 -1.5046 1.5013
C -5.7019 3.2594 0.2874
H -2.3305 4.8778 1.9031
H -0.1082 3.8454 1.7534
C -0.9659 3.3620 1.3044
H 1.4519 -3.8932 1.8719
C 1.4101 -2.0416 0.6850
H 5.3794 -2.2803 -1.9682
H -1.7478 -1.1219 1.3321
C -3.3352 3.3168 0.7966
H 2.7275 1.1002 -2.2398
C -3.1560 2.0861 0.1179
H -1.2970 -3.3629 1.9606
C -0.4182 -2.7290 2.0666
C 3.7093 -2.3820 -0.5907
C 2.7646 0.0162 -2.1148
H 2.8679 0.0336 0.0017
C 0.1822 -1.2281 0.2842
H -4.1449 0.5165 -0.9842
H 4.2612 -1.9129 0.2303
C 2.2659 -1.9166 -0.5596
C -5.5259 2.0311 -0.3851
C -1.8632 1.5075 0.0431
C 4.3300 -1.9841 -1.9335
H 2.1562 -0.4260 -2.9101
H 0.1973 0.2851 -1.3108
H -1.7573 0.5641 -0.4732
H -6.3776 1.5415 -0.8360
H 4.8195 0.0659 -1.4985
H -4.7548 4.8291 1.3836
C 0.7542 0.0270 -0.4090
C 2.2073 -0.3924 -0.7661
H 4.6124 -0.2648 -3.2077
H 1.7322 -2.4016 -1.3891
H -0.3170 -1.8077 -0.5037
S 0.8636 1.5165 0.6013
C 0.7808 -3.2987 1.2539
C 4.2077 -0.4853 -2.2189
C -2.2028 3.9357 1.3861
C -0.7827 2.1266 0.6235
H 3.7769 -3.4624 -0.4500
H -0.1782 -2.6964 3.1284
C -0.6908 -1.2896 1.5293
C -4.6276 3.8872 0.8661
H -0.3654 -0.5370 2.2482
C -4.2820 1.4583 -0.4686
H 0.4236 -3.9348 0.4408

Frequencies (harmonic, cm-1): 21, 36, 39, 73, 86, 107, 118, 145, 166, 182, 187, 227, 246, 273, 295, 338, 355, 377, 398, 408, 414, 463, 478, 478, 487, 517, 521, 548, 595, 612, 640, 642, 654, 680, 750, 752, 774, 776, 783, 807, 824, 849, 852, 860, 869, 874, 891, 899, 914, 939, 954, 958, 962, 966, 975, 980, 994, 1007, 1025, 1039, 1066, 1077, 1083, 1092, 1096, 1107, 1118, 1143, 1154, 1161, 1168, 1173, 1176, 1188, 1202, 1215, 1218, 1229, 1247, 1262, 1269, 1271, 1280, 1291, 1294, 1300, 1309, 1316, 1328, 1336, 1352, 1355, 1365, 1371, 1373, 1379, 1383, 1390, 1394, 1403, 1420, 1436, 1466, 1489, 1492, 1492, 1494, 1495, 1502, 1506, 1519, 1542, 1616, 1636, 1671, 2967, 2970, 2976, 2991, 3015, 3016, 3019, 3023, 3038, 3055, 3058, 3065, 3070, 3071, 3075, 3081, 3092, 3104, 3119, 3172, 3173, 3176, 3190, 3192, 3197, 3205
Zero-point energy: 268.6 kcal/mol
Entropy at 298.15 K (vibrations below 60 cm^-1 counted as 60): 591.0 J/(mol K)
Rotational constants (GHz): 0.502, 0.123, 0.112

## C=C/C=C\[C@H](C=O)C(C)C, C9H14O

24
C=C/C=C\[C@H](C=O)C(C)C C9H14O
C -0.1030 -0.5911 -2.0460
C 0.3276 0.9946 2.6288
H 1.3657 0.7654 -1.4465
O -0.2335 3.0702 0.3173
C 0.4456 0.2630 -1.1674
C -1.3305 -1.3485 -1.8662
H -0.4311 0.2549 2.8948
H 2.1366 -0.9714 0.4245
H -2.7239 -2.7352 -2.6421
C 0.9526 0.6464 1.2826
C -0.1053 0.6586 0.1765
H -0.9223 -0.0158 0.4498
H 1.0833 0.9880 3.4135
H -1.6530 2.0198 -0.6413
C 1.6372 -0.7132 1.3570
H 1.6947 1.4096 1.0349
H -1.2956 -2.3211 -3.7395
C -1.8107 -2.1811 -2.7986
H 2.3787 -0.7217 2.1552
H -1.8763 -1.2312 -0.9387
H -0.1359 1.9783 2.6154
H 0.4123 -0.7506 -2.9868
H 0.9067 -1.4965 1.5714
C -0.7199 2.0287 -0.0485

Frequencies (harmonic, cm-1): 24, 69, 98, 123, 140, 174, 221, 234, 242, 286, 326, 373, 391, 446, 464, 628, 656, 705, 814, 838, 898, 930, 931, 936, 961, 974, 986, 1020, 1027, 1079, 1138, 1167, 1194, 1208, 1255, 1281, 1291, 1331, 1351, 1389, 1397, 1406, 1417, 1425, 1473, 1494, 1500, 1511, 1521, 1636, 1694, 1774, 2922, 3028, 3029, 3036, 3050, 3099, 3105, 3119, 3134, 3142, 3149, 3162, 3175, 3246
Zero-point energy: 130.4 kcal/mol
Entropy at 298.15 K (vibrations below 60 cm^-1 counted as 60): 444.8 J/(mol K)
Rotational constants (GHz): 1.914, 0.755, 0.624

## [N-]=[N+]=NCC(F)(F)F, C2H2F3N3

10
[N-]=[N+]=NCC(F)(F)F C2H2F3N3
N 0.7532 1.0223 0.6209
F -1.6307 -0.2419 -0.3407
C -0.6089 -0.9696 0.1224
H 0.8643 -0.1471 -1.1576
C 0.7087 -0.2534 -0.0838
N -0.3049 2.8796 -0.3930
F -0.8463 -1.2288 1.4048
H 1.4942 -0.8769 0.3310
N 0.1731 1.9475 0.0336
F -0.6028 -2.1316 -0.5376

Frequencies (harmonic, cm-1): 52, 78, 216, 242, 362, 398, 538, 546, 570, 641, 704, 847, 956, 1000, 1185, 1200, 1282, 1315, 1349, 1413, 1485, 2187, 3071, 3159
Zero-point energy: 35.5 kcal/mol
Entropy at 298.15 K (vibrations below 60 cm^-1 counted as 60): 358.6 J/(mol K)
Rotational constants (GHz): 4.355, 1.350, 1.278

## CSCNc1cccc(C(=O)O)c1, C9H11NO2S

24
CSCNc1cccc(C(=O)O)c1 C9H11NO2S
C 1.0193 -1.8209 0.6734
C -0.7208 -0.9795 2.0825
H -1.2524 2.8513 -2.9917
H -1.0328 1.1230 -2.5951
N 0.4131 1.6965 -0.2140
H 1.8190 -0.4682 -0.7670
S -2.2298 2.2904 -0.8569
C 1.9384 -2.8889 0.2115
O 1.7965 -4.0413 0.8987
C 0.1096 -2.0271 1.7104
H 2.4378 -4.6524 0.5161
H 0.9075 1.6517 -1.0887
C -1.7151 1.9696 -2.5506
C 1.0967 -0.5925 0.0295
C -0.5988 2.7091 -0.1537
H -1.3278 1.0409 1.7432
H 0.0560 -2.9845 2.2038
C -0.6546 0.2527 1.4424
O 2.7401 -2.7704 -0.6817
C 0.2657 0.4622 0.4102
H -0.2183 3.5903 -0.6661
H -0.7999 2.9862 0.8800
H -2.6106 1.7212 -3.1143
H -1.4387 -1.1195 2.8781

Frequencies (harmonic, cm-1): 26, 42, 54, 88, 149, 154, 172, 191, 243, 301, 333, 391, 429, 455, 473, 533, 540, 607, 619, 640, 687, 695, 737, 756, 766, 815, 878, 899, 916, 924, 975, 990, 1008, 1015, 1114, 1119, 1131, 1188, 1210, 1252, 1281, 1315, 1347, 1356, 1361, 1393, 1452, 1476, 1482, 1493, 1528, 1551, 1639, 1662, 1794, 3038, 3066, 3121, 3124, 3147, 3184, 3193, 3215, 3230, 3617, 3779
Zero-point energy: 119.2 kcal/mol
Entropy at 298.15 K (vibrations below 60 cm^-1 counted as 60): 477.1 J/(mol K)
Rotational constants (GHz): 1.503, 0.332, 0.302